Reaction energies, calculated (gas phase, 298.15 K, from a machine-learned potential, ±3 kJ/mol):

| reaction | type | ΔH (kJ/mol) |
| --- | --- | --- |
| COC(=O)N1CCC(Cl)(S(C)(=O)=O)C1 + Cl → COC(=O)N1CCC(S(C)(=O)=O)C1 + ClCl | reverse of the chlorination of a saturated carbon | 115.6 |
| COC(=O)N1CC(S(C)(=O)=O)CC1Cl + Cl → COC(=O)N1CCC(S(C)(=O)=O)C1 + ClCl | reverse of the chlorination of a saturated carbon | 136.6 |
| CO + CS(=O)(=O)C1CCN(C(=O)O)C1 → COC(=O)N1CCC(S(C)(=O)=O)C1 + O | reverse of the hydrolysis of the C(=O)-O bond | -18.0 |
| COC(=O)N1CCC(S)C1Cl + Cl → COC(=O)N1CCC(S)C1 + ClCl | reverse of the chlorination of a saturated carbon | 139.2 |
| CO + O=C(O)N1CCC(S)C1 → COC(=O)N1CCC(S)C1 + O | reverse of the hydrolysis of the C(=O)-O bond | -17.3 |
| COC(=O)N1CCC(S)(Cl)C1 + Cl → COC(=O)N1CCC(S)C1 + ClCl | reverse of the chlorination of a saturated carbon | 122.5 |
| CO + O=C(O)N1CCC([N+](=O)[O-])C1 → COC(=O)N1CCC([N+](=O)[O-])C1 + O | reverse of the hydrolysis of the C(=O)-O bond | -18.1 |
| COC(=O)N1CCC(N)C1 + 2 O → COC(=O)N1CCC([N+](=O)[O-])C1 + 3 [H][H] | reverse of the reduction of the nitro group with hydrogen | 438.8 |
| COC(=O)N1CCC(Cl)([N+](=O)[O-])C1 + Cl → COC(=O)N1CCC([N+](=O)[O-])C1 + ClCl | reverse of the chlorination of a saturated carbon | 105.2 |
| O=C(OCCl)N1CCC([N+](=O)[O-])C1 + Cl → COC(=O)N1CCC([N+](=O)[O-])C1 + ClCl | reverse of the chlorination of a saturated carbon | 116.2 |